(BN)6 clusters by shape (±0.4 kcal/mol), computed

| shape | neighbours per atom | length × width × height (Å) | energy above the lowest (kcal/mol) |
| --- | --- | --- | --- |
| flat sheet | 2.3 | 6.4 × 2.7 × 0.0 | 63.9 |
| six-sided drum | 3.0 | 3.1 × 2.7 × 1.7 | 95.8 |
| flat ring | 2.0 | 5.3 × 4.6 × 0.0 | 0.0 |

Lowest (Å):
12
B6N6
B      -1.234     -1.324      1.454
B      -1.735      0.991     -1.792
N      -0.159     -2.093      1.522
N       1.633     -2.131     -0.424
B       1.490     -1.389     -1.510
B       0.753     -2.131      0.564
N      -0.826      0.946     -2.753
N      -2.290     -0.536      1.332
N      -2.612      0.995     -0.802
B       0.243      0.170     -2.690
N       1.294     -0.625     -2.573
B      -2.477      0.240      0.277